**Conformers, calculated (gas phase, atoms numbered as in the SMILES, hydrogens last, ±0.004 eV)**

CC(=O)C[SiH2]CC(=O)O

conformer: shape, relative energy (eV)
1: C1-C2-C4-Si5 148°; C2-C4-Si5-C6 -47°; C4-Si5-C6-C7 -53°; Si5-C6-C7-O8 69°; C6-C7-O9-H19 178°, 0.000
2: C1-C2-C4-Si5 -97°; C2-C4-Si5-C6 -40°; C4-Si5-C6-C7 68°; Si5-C6-C7-O8 18°; C6-C7-O9-H19 178°, 0.054
3: C1-C2-C4-Si5 164°; C2-C4-Si5-C6 68°; C4-Si5-C6-C7 69°; Si5-C6-C7-O8 102°; C6-C7-O9-H19 179°, 0.079
4: C1-C2-C4-Si5 -93°; C2-C4-Si5-C6 -93°; C4-Si5-C6-C7 33°; Si5-C6-C7-O8 -97°; C6-C7-O9-H19 -168°, 0.097
5: C1-C2-C4-Si5 -98°; C2-C4-Si5-C6 -64°; C4-Si5-C6-C7 -179°; Si5-C6-C7-O8 -6°; C6-C7-O9-H19 180°, 0.105

CC(=O)C[SiH2]CC(C)C

1: C1-C2-C4-Si5 -93°; C2-C4-Si5-C6 -58°; C4-Si5-C6-C7 -50°; Si5-C6-C7-C8 -61°, 0.000
2: C1-C2-C4-Si5 -95°; C2-C4-Si5-C6 -64°; C4-Si5-C6-C7 160°; Si5-C6-C7-C8 -176°, 0.024
3: C1-C2-C4-Si5 93°; C2-C4-Si5-C6 65°; C4-Si5-C6-C7 177°; Si5-C6-C7-C8 67°, 0.036
4: C1-C2-C4-Si5 -89°; C2-C4-Si5-C6 -46°; C4-Si5-C6-C7 87°; Si5-C6-C7-C8 -159°, 0.037
5: C1-C2-C4-Si5 -85°; C2-C4-Si5-C6 -60°; C4-Si5-C6-C7 74°; Si5-C6-C7-C8 -168°, 0.044

CC(=O)C[SiH2]CCO

1: C1-C2-C4-Si5 -99°; C2-C4-Si5-C6 -43°; C4-Si5-C6-C7 -68°; Si5-C6-C7-O8 46°; C6-C7-O8-H20 50°; hydrogen bond O8-H···O3 1.97 Å, 0.000
2: C1-C2-C4-Si5 -93°; C2-C4-Si5-C6 -59°; C4-Si5-C6-C7 -45°; Si5-C6-C7-O8 -48°; C6-C7-O8-H20 179°, 0.122
3: C1-C2-C4-Si5 -106°; C2-C4-Si5-C6 50°; C4-Si5-C6-C7 78°; Si5-C6-C7-O8 -55°; C6-C7-O8-H20 178°, 0.152
4: C1-C2-C4-Si5 -93°; C2-C4-Si5-C6 -53°; C4-Si5-C6-C7 86°; Si5-C6-C7-O8 -179°; C6-C7-O8-H20 67°, 0.185
5: C1-C2-C4-Si5 93°; C2-C4-Si5-C6 59°; C4-Si5-C6-C7 177°; Si5-C6-C7-O8 174°; C6-C7-O8-H20 55°, 0.207

CC(=O)C[SiH2]CF

1: C1-C2-C4-Si5 101°; C2-C4-Si5-C6 64°; C4-Si5-C6-F7 -178°, 0.000
2: C1-C2-C4-Si5 176°; C2-C4-Si5-C6 -61°; C4-Si5-C6-F7 -52°, 0.013
3: C1-C2-C4-Si5 -90°; C2-C4-Si5-C6 176°; C4-Si5-C6-F7 -57°, 0.017
4: C1-C2-C4-Si5 -87°; C2-C4-Si5-C6 -30°; C4-Si5-C6-F7 70°, 0.023
5: C1-C2-C4-Si5 168°; C2-C4-Si5-C6 -175°; C4-Si5-C6-F7 54°, 0.049

CC(=O)C[SiH2]CN(C)C

1: C1-C2-C4-Si5 -121°; C2-C4-Si5-C6 63°; C4-Si5-C6-N7 -49°; Si5-C6-N7-C8 -71°, 0.000
2: C1-C2-C4-Si5 95°; C2-C4-Si5-C6 65°; C4-Si5-C6-N7 -163°; Si5-C6-N7-C8 172°, 0.050
3: C1-C2-C4-Si5 -92°; C2-C4-Si5-C6 175°; C4-Si5-C6-N7 -53°; Si5-C6-N7-C8 166°, 0.055
4: C1-C2-C4-Si5 -98°; C2-C4-Si5-C6 -64°; C4-Si5-C6-N7 177°; Si5-C6-N7-C8 75°, 0.056
5: C1-C2-C4-Si5 -95°; C2-C4-Si5-C6 -66°; C4-Si5-C6-N7 -175°; Si5-C6-N7-C8 165°, 0.065

CC(=O)C[SiH2]N

1: C1-C2-C4-Si5 -100°; C2-C4-Si5-N6 -61°; C4-Si5-N6-H14 -180°, 0.000
2: C1-C2-C4-Si5 -101°; C2-C4-Si5-N6 -61°; C4-Si5-N6-H14 -99°, 0.024
3: C1-C2-C4-Si5 178°; C2-C4-Si5-N6 -58°; C4-Si5-N6-H14 -150°, 0.042
4: C1-C2-C4-Si5 -95°; C2-C4-Si5-N6 60°; C4-Si5-N6-H14 -112°, 0.056
5: C1-C2-C4-Si5 -94°; C2-C4-Si5-N6 172°; C4-Si5-N6-H14 147°, 0.080